**Effects of one substituent (calculated, gas phase, 298.15 K, ±0.018 eV)**

Bond dissociation enthalpy:

| substituent | molecule | product | bond dissociation enthalpy (eV) |
| --- | --- | --- | --- |
| isopropenyl | C=C(C)CCBr | C=C(C)[CH]CBr + [H] | 3.679 |
| 4-cyanophenyl | N#Cc1ccc(CCBr)cc1 | N#Cc1ccc([CH]CBr)cc1 + [H] | 3.746 |
| 4-methylphenyl | Cc1ccc(CCBr)cc1 | Cc1ccc([CH]CBr)cc1 + [H] | 3.756 |
| nitrosooxy | O=NOCCBr | O=NO[CH]CBr + [H] | 4.038 |
| dihydroxyboryl | OB(O)CCBr | OB(O)[CH]CBr + [H] | 4.101 |
| hydroxymethyl | OCCCBr | OC[CH]CBr + [H] | 4.183 |
| aminomethyl | NCCCBr | NC[CH]CBr + [H] | 4.193 |
| H | bromoethane (CCBr) | [CH2]CBr + [H] | 4.318 |

| substituent | molecule | product | bond dissociation enthalpy (eV) |
| --- | --- | --- | --- |
| vinyl | C=CCN(C)C=O | [CH2]C=C + C[N]C=O | 3.413 |
| 4-chlorophenyl | CN(C=O)Cc1ccc(Cl)cc1 | C[N]C=O + [CH2]c1ccc(Cl)cc1 | 3.529 |
| phenyl | CN(C=O)Cc1ccccc1 | C[N]C=O + [CH2]c1ccccc1 | 3.545 |
| methylthio | CSCN(C)C=O | [CH2]SC + C[N]C=O | 3.779 |
| dihydroxyboryl | CN(C=O)CB(O)O | C[N]C=O + [CH2]B(O)O | 3.953 |
| methyl | CCN(C)C=O | [CH2]C + C[N]C=O | 4.030 |
| aminomethyl | CN(C=O)CCN | C[N]C=O + [CH2]CN | 4.088 |
| fluoro | CN(C=O)CF | C[N]C=O + [CH2]F | 4.289 |

Deprotonation enthalpy:

| substituent | molecule | product | deprotonation enthalpy (eV) |
| --- | --- | --- | --- |
| bromo | CC(=O)OC(Br)COc1ccccc1 | [CH2-]C(=O)OC(Br)COc1ccccc1 | 15.417 |
| methylthio | CSC(COc1ccccc1)OC(C)=O | [CH2-]C(=O)OC(COc1ccccc1)SC | 15.551 |
| fluoro | CC(=O)OC(F)COc1ccccc1 | [CH2-]C(=O)OC(F)COc1ccccc1 | 15.573 |
| acetyl | CC(=O)OC(COc1ccccc1)C(C)=O | [CH2-]C(=O)OC(COc1ccccc1)C(C)=O | 15.601 |
| isopropyl | CC(=O)OC(COc1ccccc1)C(C)C | [CH2-]C(=O)OC(COc1ccccc1)C(C)C | 15.712 |
| H | CC(=O)OCCOc1ccccc1 | [CH2-]C(=O)OCCOc1ccccc1 | 15.753 |
| methoxymethyl | COCC(COc1ccccc1)OC(C)=O | [CH2-]C(=O)OC(COC)COc1ccccc1 | 15.769 |
| methyl | CC(=O)OC(C)COc1ccccc1 | [CH2-]C(=O)OC(C)COc1ccccc1 | 15.948 |